**Enthalpies of isomers, calculated (isolated molecules, 298.15 K)**

C5H6BrN (±0.17 kcal/mol):

| isomer | enthalpy above the lowest of these (kcal/mol) |
| --- | --- |
| C#CC/C=N\CBr | 2.4 |
| C#CC/C=N/CBr | 0.0 |

C8H11O2PS (±0.5 kcal/mol):

| isomer | enthalpy above the lowest of these (kcal/mol) |
| --- | --- |
| CC(=O)Oc1ccc(P(C)C)s1 | 13.0 |
| CP(C)c1ccc(CC(=O)O)s1 | 0.0 |
| COC(=O)c1ccc(P(C)C)s1 | 8.0 |
| C[S@@](=O)C[P@H]Oc1ccccc1 | 31.5 |

C11H18F3N5O3 (±0.3 kcal/mol):

| isomer | enthalpy above the lowest of these (kcal/mol) |
| --- | --- |
| C[C@@H]1N[C@H](COc2nn[nH]n2)CC[C@@H](CO)[C@@H]1OC(F)(F)F | 1.7 |
| C[C@@H]1N[C@@H](COc2nn[nH]n2)CC[C@H](CO)[C@H]1OC(F)(F)F | 0.0 |
| C[C@@H]1N[C@@H](COc2nn[nH]n2)CC[C@H](CO)[C@@H]1OC(F)(F)F | 0.8 |
| C[C@@H]1N[C@H](COc2nn[nH]n2)CC[C@@H](CO)[C@H]1OC(F)(F)F | 0.1 |

C14H19ClN4O4 (±0.3 kcal/mol):

| isomer | enthalpy above the lowest of these (kcal/mol) |
| --- | --- |
| CCO[C@@H](O)[C@@H](CN)[C@@]1([N+](=O)[O-])C[C@@]1(Cl)/N=N/c1ccccc1 | 2.3 |
| CCO[C@@H](O)[C@@H](CN)[C@]1([N+](=O)[O-])C[C@]1(Cl)/N=N/c1ccccc1 | 2.8 |
| CCO[C@@H](O)[C@@H](CN)[C@]1([N+](=O)[O-])C[C@@]1(Cl)/N=N/c1ccccc1 | 0.0 |

C14H20BrClN4O3 (±1 kcal/mol):

| isomer | enthalpy above the lowest of these (kcal/mol) |
| --- | --- |
| CCCO[C@@H](C(=O)O[C@H]1CC[C@@H]1Br)N(CN)c1cncc(Cl)n1 | 41.4 |
| C[C@@H]1N[C@@H](Br)C[C@H](NC(=O)[C@@]2(C#N)[C@@H](C(=O)O)NC2(C)C)[C@@H]1Cl | 0.0 |

C8H16NP (±0.5 kcal/mol):

| isomer | enthalpy above the lowest of these (kcal/mol) |
| --- | --- |
| CP(C)[C@@H]1C=CCC[C@H]1N | 0.0 |
| CP(C)[C@@H]1CCC=C[C@H]1N | 1.7 |
| CP(C)[C@@H]1N[C@H]1C1CCC1 | 34.1 |

C13H13FN6O (±0.9 kcal/mol):

| isomer | enthalpy above the lowest of these (kcal/mol) |
| --- | --- |
| CCC#Cc1nnc(CF)n1CC(=O)c1cc(C)nnn1 | 0.0 |
| Fc1cnc(/N=N/[C@@]2(Cc3ccccc3)CNOC2)nn1 | 10.2 |

C9H12O (±0.5 kcal/mol):

| isomer | enthalpy above the lowest of these (kcal/mol) |
| --- | --- |
| CCc1ccccc1CO | 0.0 |
| C=C/C=C/C(=O)CC(=C)C | 33.3 |
| C=C/C=C/[C@@H]1C[C@H]1[C@@H]1CO1 | 70.1 |
| C=CCC1=C[C@@H]([C@H]2CO2)C1 | 74.6 |